Ladder of single atoms of H and N, H9N7, computed

Start (Å):
N (0.04, 1.05, 0.04); H (0.05, 1.96, -0.08); H (-0.00, 3.09, 0.05); N (-0.06, 4.23, -0.05); N (0.02, 5.22, 0.10); H (-0.01, 6.17, -0.06); H (2.10, 0.09, -0.06); N (2.17, 1.00, 0.00); N (2.20, 1.98, 0.04); H (2.21, 3.13, -0.11); N (2.06, 4.13, 0.03); N (2.21, 5.08, -0.01); H (2.16, 6.14, 0.03); H (1.10, 1.25, -0.00); H (1.10, 3.31, -0.02); H (1.10, 5.22, 0.04)

Relaxed: H3N3 and 2 H3N2
Energy released: 3348 kJ/mol, ±2%

Relaxed positions (Å):
N -0.19 1.33 -0.70
H -0.29 2.17 -0.11
H 0.20 4.13 1.53
N -0.41 3.87 0.76
N -0.24 4.82 -0.17
H -0.62 4.60 -1.07
H 1.24 -0.05 -0.98
N 1.18 0.94 -0.68
N 2.14 1.63 -0.47
H 4.13 4.26 0.39
N 3.13 4.29 0.49
N 2.49 5.47 0.53
H 3.19 6.18 0.73
H -0.74 0.57 -0.33
H 2.61 3.49 0.15
H 0.64 5.34 -0.14

Heated to 2200 K, 1.5 ps at each temperature: H4N2, H3N2, H2N and N2 (nitrogen)


Snake of single atoms of H, H12

Start (Å):
H 0.08 -0.03 -0.06
H 0.56 0.91 -0.03
H 1.42 1.39 -0.04
H 2.25 0.72 -0.09
H 2.73 -0.20 0.06
H 3.31 -1.07 0.02
H 4.26 -1.40 -0.01
H 4.92 -0.50 -0.10
H 5.49 0.27 0.04
H 5.99 1.20 -0.02
H 7.03 1.33 0.01
H 7.72 0.54 0.00

Relaxed: 6 H2
Energy released: 214 kcal/mol, ±2%


Snake of single atoms of H, O and S, H4S4O4

Start (Å):
S -0.06 -0.07 -0.02
O 0.70 1.05 0.07
H 1.66 1.61 -0.07
S 2.52 0.88 -0.09
O 3.28 -0.24 0.02
H 4.05 -1.20 -0.04
S 4.95 -1.65 0.06
O 5.70 -0.74 -0.02
H 6.38 0.30 0.13
S 7.02 1.31 -0.07
O 8.26 1.46 0.02
H 9.00 0.53 0.03

Relaxed: H2S3O3 and H2SO
Energy released: 2935 kJ/mol, ±2%

Relaxed positions (Å):
S (1.71, -0.69, -1.62); O (0.91, -0.42, -0.22); H (1.31, 0.39, 0.16); S (3.44, 0.45, -1.20); O (2.97, 1.21, -0.03); H (4.37, -0.69, 1.61); S (4.11, -1.61, 0.67); O (4.54, -0.66, -0.65); H (7.15, -0.01, -0.20); S (6.61, 1.09, 0.34); O (8.00, 1.80, 0.92); H (8.33, 2.38, 0.23)


Spring of single atoms of C, H, N and O, C6H5N5O9

Start (Å):
H (1.64, 0.05, -0.01); N (1.34, 0.98, 0.13); H (0.48, 1.51, 0.51); H (-0.62, 1.49, 0.71); C (-1.35, 0.85, 0.83); C (-1.51, -0.14, 1.01); C (-1.18, -1.07, 1.25); O (-0.34, -1.60, 1.70); C (0.64, -1.49, 1.74); C (1.43, -0.70, 1.82); N (1.71, 0.37, 2.03); O (1.08, 1.10, 2.35); N (0.11, 1.52, 2.56); O (-0.86, 1.52, 2.83); N (-1.52, 0.62, 3.07); H (-1.62, -0.44, 3.26); O (-0.95, -1.17, 3.35); O (-0.12, -1.59, 3.58); C (0.96, -1.23, 3.83); O (1.51, -0.42, 4.04); O (1.55, 0.56, 4.30); N (0.98, 1.27, 4.43); H (-0.12, 1.52, 4.66); O (-1.08, 1.22, 4.94); O (-1.59, 0.34, 5.19)

Relaxed: C5H3N2O, HNO2, CO2, HO2 and 2 NO
Energy released: 10231 kJ/mol, ±2%

Heated to 2200 K, 1.5 ps at each temperature: C2H2N2, C3HO, HNO2, CO2 (carbon dioxide), HO2 and 2 NO


Star of single atoms of Si, Si21

Start (Å):
Si 0.06 6.76 0.06
Si -0.70 4.96 0.02
Si -1.19 3.08 0.08
Si -1.81 1.16 -0.01
Si -2.50 -0.56 0.02
Si -3.08 -2.52 0.01
Si -3.68 -4.37 -0.06
Si -1.77 -3.86 -0.01
Si -0.11 -2.82 -0.03
Si 1.48 -1.55 0.05
Si 3.15 -0.44 -0.00
Si 4.42 0.69 -0.14
Si 6.07 1.77 0.01
Si 2.91 2.12 -0.02
Si 0.93 2.07 -0.01
Si -2.85 2.09 0.14
Si -4.85 2.04 -0.01
Si -4.60 0.73 0.05
Si 1.79 -3.87 -0.05
Si 3.44 -4.89 -0.03
Si 3.09 -2.51 -0.06

Relaxed: Si21
Energy released: 6612 kJ/mol, ±2%

Relaxed positions (Å):
Si (2.86, 1.41, -1.59); Si (-1.02, 0.43, -1.56); Si (0.74, 1.83, -0.98); Si (-1.31, 0.89, 1.68); Si (-2.25, -0.35, 3.55); Si (-1.68, -1.67, 1.65); Si (-3.20, -1.13, -0.49); Si (-1.81, -2.99, -0.35); Si (-0.24, -1.74, -1.77); Si (0.13, -0.67, 0.44); Si (2.17, -1.51, 1.18); Si (2.40, 0.79, 0.73); Si (4.07, 2.49, 0.15); Si (2.82, 2.68, 2.17); Si (0.63, 2.41, 1.26); Si (-2.75, 1.40, -0.25); Si (-4.98, 0.34, -0.20); Si (-3.68, -0.10, 1.68); Si (1.49, -2.21, -3.19); Si (3.39, -0.54, -2.92); Si (2.41, -1.71, -1.17)


Wheel of single atoms of B and N, B15N11

Start (Å):
B 4.38 1.57 -0.03
B 3.50 2.90 0.12
N 2.41 4.17 -0.03
N 0.78 4.65 -0.04
N -0.79 4.55 -0.05
B -2.42 4.20 0.11
N -3.58 3.03 -0.04
B -4.30 1.65 0.03
B -4.75 0.06 -0.04
N -4.39 -1.65 0.03
B -3.63 -2.92 0.07
N -2.42 -4.22 0.04
N -0.86 -4.62 0.03
B 0.80 -4.56 -0.02
B 2.41 -4.16 0.01
B 3.63 -2.92 -0.05
N 4.36 -1.50 -0.09
N -3.21 0.08 -0.04
B -1.59 0.02 0.03
B 0.10 -0.00 0.03
B 1.74 0.02 0.03
B 3.28 0.03 -0.10
B 0.04 -3.06 -0.08
B -0.06 -1.51 0.10
N -0.00 1.67 0.06
N 0.01 3.24 0.02

Relaxed: B15N11
Energy released: 949 kcal/mol, ±2%

Relaxed positions (Å):
B (3.82, 1.25, 0.01); B (2.92, 2.51, 0.02); N (1.90, 3.30, 0.02); N (0.80, 3.94, 0.02); N (-1.46, 3.73, 0.03); B (-2.60, 3.08, 0.02); N (-3.76, 2.40, 0.02); B (-3.90, 1.11, 0.02); B (-3.36, -0.49, 0.01); N (-3.92, -1.74, -0.01); B (-3.14, -2.80, -0.02); N (-2.31, -3.86, -0.04); N (-1.01, -3.65, -0.04); B (0.24, -4.14, -0.04); B (1.44, -3.14, -0.02); B (2.84, -2.40, -0.01); N (3.85, -1.60, -0.00); N (-1.90, -0.26, 0.02); B (-1.02, 0.76, 0.03); B (0.70, 0.58, 0.01); B (2.33, 0.73, 0.01); B (3.98, -0.26, 0.01); B (-0.05, -2.42, -0.01); B (-0.51, -0.85, 0.01); N (-0.15, 1.81, 0.03); N (-0.25, 3.16, 0.02)

Heated to 2200 K, 1.5 ps at each temperature: B15N7 and 2 N2 (nitrogen)